# Computed conformers (isolated molecules, atoms numbered as in the SMILES, hydrogens last, machine-learned potential, ±0.4 kJ/mol)

## C=C/C=C(/C(=O)O)C(=O)[N+](=O)[O-]

| conformer | shape | energy above the lowest (kJ/mol) |
| --- | --- | --- |
| 1 | C1-C2-C3-C4 178°; C3-C4-C5-O6 14°; C4-C5-O7-H17 -179°; C3-C4-C8-O9 38°; C4-C8-N10-O11 31° | 0.00 |
| 2 | C1-C2-C3-C4 179°; C3-C4-C5-O6 -163°; C4-C5-O7-H17 -178°; C3-C4-C8-O9 36°; C4-C8-N10-O11 36° | 0.64 |
| 3 | C1-C2-C3-C4 43°; C3-C4-C5-O6 -8°; C4-C5-O7-H17 179°; C3-C4-C8-O9 -55°; C4-C8-N10-O11 -20° | 18.02 |
| 4 | C1-C2-C3-C4 43°; C3-C4-C5-O6 5°; C4-C5-O7-H17 -179°; C3-C4-C8-O9 60°; C4-C8-N10-O11 -162° | 18.13 |
| 5 | C1-C2-C3-C4 44°; C3-C4-C5-O6 -15°; C4-C5-O7-H17 -2°; C3-C4-C8-O9 -153°; C4-C8-N10-O11 46°; hydrogen bond O7-H···O9 1.85 Å | 25.24 |

## C=C/C=C(/C(=O)O)C(=O)c1ccc(OC)cc1

| conformer | shape | energy above the lowest (kJ/mol) |
| --- | --- | --- |
| 1 | C1-C2-C3-C4 180°; C3-C4-C5-O6 27°; C4-C5-O7-H22 2°; C3-C4-C8-O9 135°; C4-C8-C10-C11 162°; hydrogen bond O7-H···O9 1.75 Å | 0.00 |
| 2 | C1-C2-C3-C4 -179°; C3-C4-C5-O6 -6°; C4-C5-O7-H22 -179°; C3-C4-C8-O9 -68°; C4-C8-C10-C11 -10° | 5.48 |
| 3 | C1-C2-C3-C4 179°; C3-C4-C5-O6 9°; C4-C5-O7-H22 179°; C3-C4-C8-O9 60°; C4-C8-C10-C11 11° | 5.65 |
| 4 | C1-C2-C3-C4 178°; C3-C4-C5-O6 7°; C4-C5-O7-H22 179°; C3-C4-C8-O9 63°; C4-C8-C10-C11 -173° | 5.72 |

## C=C/C=C(/C(=O)O)C(=O)c1ccccc1

| conformer | shape | energy above the lowest (kJ/mol) |
| --- | --- | --- |
| 1 | C1-C2-C3-C4 179°; C3-C4-C5-O6 -26°; C4-C5-O7-H20 -2°; C3-C4-C8-O9 -137°; C4-C8-C10-C11 27°; hydrogen bond O7-H···O9 1.76 Å | 0.00 |
| 2 | C1-C2-C3-C4 -178°; C3-C4-C5-O6 -10°; C4-C5-O7-H20 -179°; C3-C4-C8-O9 -58°; C4-C8-C10-C11 167° | 3.90 |
| 3 | C1-C2-C3-C4 178°; C3-C4-C5-O6 8°; C4-C5-O7-H20 179°; C3-C4-C8-O9 61°; C4-C8-C10-C11 13° | 3.94 |
| 4 | C1-C2-C3-C4 179°; C3-C4-C5-O6 -173°; C4-C5-O7-H20 -178°; C3-C4-C8-O9 58°; C4-C8-C10-C11 -166° | 5.00 |
| 5 | C1-C2-C3-C4 -40°; C3-C4-C5-O6 28°; C4-C5-O7-H20 1°; C3-C4-C8-O9 133°; C4-C8-C10-C11 -23°; hydrogen bond O7-H···O9 1.78 Å | 14.14 |